**Calculated bonds broken and formed (gas phase, 298.15 K, bond dissociation enthalpies in kJ/mol, ±2 kJ/mol)**

C#CCCOCC(=O)O + [H][H] (hydrogen) -> CC(=O)O (acetic acid) + C#CCCO ((2-hydroxyethyl)acetylene): ΔH -89 kJ/mol
  broken: C-O in C#CCCOCC(=O)O 332, H-H in [H][H] (hydrogen) 435
  formed: C-H in CC(=O)O (acetic acid) 413, O-H in C#CCCO ((2-hydroxyethyl)acetylene) 443